Calculated positions (Å), a relaxed molecule. Atoms in no particular order

atom x y z
C1 0.819 -0.137 2.135
C2 0.427 -0.760 3.321
C3 -0.105 -0.009 1.091
C4 -1.756 1.694 -2.659
H5 1.836 -0.915 -0.313
C6 -0.857 -1.279 3.447
C7 -0.928 -0.518 -3.120
C8 -1.144 0.796 -3.523
C9 -1.383 -0.537 1.229
H10 -0.826 1.120 -4.503
H11 -0.454 -1.220 -3.792
H12 2.595 0.809 2.943
C13 2.296 0.810 -1.384
H14 -1.163 -1.952 -1.519
H15 0.154 0.536 0.195
C16 2.657 -0.205 -0.390
H17 -1.920 2.717 -2.967
C18 -1.767 -1.176 2.405
H19 -2.769 -1.571 2.485
O20 -2.341 -0.436 0.256
H21 -1.153 -1.767 4.365
H22 1.130 -0.844 4.138
H23 3.529 -0.741 -0.767
C24 -1.921 -0.022 -0.998
C25 2.185 0.399 2.027
C26 2.978 0.404 0.950
H27 -2.621 1.971 -0.694
C28 -1.317 -0.935 -1.853
N29 2.012 1.624 -2.156
C30 -2.150 1.288 -1.386
H31 3.958 0.856 1.036

Bonds of each atom but hydrogen, with their lengths:
C1: C2 1.396, C3 1.400, C25 1.471
C2: C1 1.396, C6 1.391, H22 1.081
C3: C1 1.400, C9 1.390, H15 1.080
C4: C8 1.388, H17 1.081, C30 1.393
C6: C2 1.391, C18 1.387, H21 1.081
C7: C8 1.391, H11 1.081, C28 1.389
C8: C4 1.388, C7 1.391, H10 1.080
C9: C3 1.390, C18 1.392, O20 1.369
C13: C16 1.466, N29 1.157
C16: H5 1.088, C13 1.466, H23 1.091, C26 1.506
C18: C6 1.387, C9 1.392, H19 1.080
O20: C9 1.369, C24 1.386
C24: O20 1.386, C28 1.389, C30 1.385
C25: C1 1.471, H12 1.084, C26 1.337
C26: C16 1.506, C25 1.337, H31 1.083
C28: C7 1.389, H14 1.081, C24 1.389
N29: C13 1.157
C30: C4 1.393, C24 1.385, H27 1.080

Double bond: C25=C26
Triple bond: C13#N29
Aromatic bonds: C1:C2, C1:C3, C2:C6, C3:C9, C4:C8, C4:C30, C6:C18, C7:C8, C7:C28, C9:C18, C24:C28, C24:C30

SMILES: N#CC/C=C\c1cccc(Oc2ccccc2)c1

Atoms in the order of the SMILES: N29, C13, C16, C26, C25, C1, C2, C6, C18, C9, O20, C24, C30, C4, C8, C7, C28, C3